Computed reaction enthalpies from bond strengths (isolated molecules, 298.15 K, bond dissociation enthalpies in kcal/mol, from a machine-learned potential, ±0.4 kcal/mol)

ON=CCCl + N -> NC(CCl)=NO + [H][H]: ΔH 2.8 kcal/mol
  broken: C-H in ON=CCCl 106.7, N-H in N 107.2
  formed: C-N in NC(CCl)=NO 107.0, H-H in [H][H] 104.1